# Reaction enthalpies from bond strengths, computed (gas phase, 298.15 K, bond dissociation enthalpies in kcal/mol, ±0.5 kcal/mol)

O=C(Oc1ccccc1)c1ccc2c(c1)CCC2 + chloromethane, CCl → methane, C + O=C(Oc1ccccc1)c1ccc2c(c1)CCC2Cl; broken H-C in O=C(Oc1ccccc1)c1ccc2c(c1)CCC2 86.1, C-Cl in chloromethane, CCl 83.6; formed H-C in methane, C 104.7, C-Cl in O=C(Oc1ccccc1)c1ccc2c(c1)CCC2Cl 71.2; ΔH 169.7 - 175.9 = -6.2 kcal/mol

C=Cc1ncco1 + chloromethane, CCl → CC=Cc1ncco1 + hydrogen chloride, Cl; broken C-H in C=Cc1ncco1 113.0, C-Cl in chloromethane, CCl 83.6; formed C-C in CC=Cc1ncco1 104.3, H-Cl in hydrogen chloride, Cl 103.0; ΔH 196.6 - 207.3 = -10.7 kcal/mol

CC(CS)CC=O + hydrogen chloride, Cl → chloromethane, CCl + O=CCCCS; broken C-C in CC(CS)CC=O 87.8, Cl-H in hydrogen chloride, Cl 103.0; formed C-Cl in chloromethane, CCl 83.6, C-H in O=CCCCS 98.4; ΔH 190.8 - 182.0 = 8.8 kcal/mol

O=CCNCc1ccccc1 + hydrogen chloride, Cl → O=CCl + CNCc1ccccc1; broken C-C in O=CCNCc1ccccc1 76.2, Cl-H in hydrogen chloride, Cl 103.0; formed C-Cl in O=CCl 82.9, C-H in CNCc1ccccc1 92.6; ΔH 179.2 - 175.5 = 3.7 kcal/mol

C=CCC=CC(=O)CBr + chlorine, ClCl → C=CCCl + O=C(C=CCl)CBr; broken C-C in C=CCC=CC(=O)CBr 87.5, Cl-Cl in chlorine, ClCl 57.8; formed C-Cl in C=CCCl 69.4, C-Cl in O=C(C=CCl)CBr 94.7; ΔH 145.3 - 164.1 = -18.8 kcal/mol

NNC1CCNCO1 + hydrogen fluoride, F → NF + NC1CCNCO1; broken N-N in NNC1CCNCO1 67.1, F-H in hydrogen fluoride, F 136.3; formed N-F in NF 69.7, N-H in NC1CCNCO1 102.6; ΔH 203.4 - 172.3 = 31.1 kcal/mol